## Calculated electron affinities of radicals (gas phase, 298.15 K, ±2 kJ/mol)

radical,anion,electron affinity (kJ/mol)
C=CC[N]CC(C)C,C=CC[N-]CC(C)C,96
[C]#CCCCC(F)(F)F,[C-]#CCCCC(F)(F)F,308